Calculated bonds broken and formed (isolated molecules, 298.15 K, bond dissociation enthalpies in kJ/mol, ±3 kJ/mol):

COCCOC(=S)C[SiH3] + hydrogen chloride, Cl → COCCCl + OC(=S)C[SiH3]; broken C-O in COCCOC(=S)C[SiH3] 271.0, Cl-H in hydrogen chloride, Cl 431.1; formed C-Cl in COCCCl 354.7, O-H in OC(=S)C[SiH3] 354.1; ΔH 702.1 - 708.8 = -6.7 kJ/mol

COc1ccc(CC(=S)OCC(N)=O)cc1 + hydrogen bromide, Br → COc1ccc(CBr)cc1 + NC(=O)COC=S; broken C-C in COc1ccc(CC(=S)OCC(N)=O)cc1 332.7, Br-H in hydrogen bromide, Br 364.7; formed C-Br in COc1ccc(CBr)cc1 245.0, C-H in NC(=O)COC=S 403.3; ΔH 697.4 - 648.3 = 49.1 kJ/mol

COc1ccc(CC(=S)OCCC#N)cc1 + chlorine, ClCl → N#CCCOC(=S)CCl + COc1ccc(Cl)cc1; broken C-C in COc1ccc(CC(=S)OCCC#N)cc1 395.2, Cl-Cl in chlorine, ClCl 242.0; formed C-Cl in N#CCCOC(=S)CCl 292.8, C-Cl in COc1ccc(Cl)cc1 408.1; ΔH 637.2 - 700.9 = -63.7 kJ/mol

CP(C)CC(=S)OCc1ccccc1 + hydrogen, [H][H] → CP(C)C + S=COCc1ccccc1; broken C-C in CP(C)CC(=S)OCc1ccccc1 363.0, H-H in hydrogen, [H][H] 435.4; formed C-H in CP(C)C 407.7, C-H in S=COCc1ccccc1 400.1; ΔH 798.4 - 807.8 = -9.4 kJ/mol